## Bond dissociation enthalpies, calculated (gas phase, 298.15 K, some bonds left out, machine-learned potential, ±0.02 eV)

### COC(=O)COC(=O)C(N)S

bond,radicals formed,bond dissociation enthalpy (eV)
C-S,COC(=O)COC(=O)[CH]N + sulfanyl radical ([SH]),2.389
C-N,COC(=O)COC(=O)[CH]S + amino radical ([NH2]),3.121
C-H,COC(=O)COC(=O)[C](N)S + hydrogen atom ([H]),3.406
C-C,COC(=O)CO[C]=O + N[CH]S,3.638
S-H,COC(=O)COC(=O)C(N)[S] + hydrogen atom ([H]),3.819
C-O,methyl radical ([CH3]) + NC(S)C(=O)OCC([O])=O,3.899
C-C,CO[C]=O + [CH2]OC(=O)C(N)S,3.972
C-H,COC(=O)[CH]OC(=O)C(N)S + hydrogen atom ([H]),4.054
C-O,methoxy radical (C[O]) + NC(S)C(=O)OC[C]=O,4.357
C-H,[CH2]OC(=O)COC(=O)C(N)S + hydrogen atom ([H]),4.390
N-H,COC(=O)COC(=O)C([NH])S + hydrogen atom ([H]),4.428
C-O,COC(=O)C[O] + NC(S)[C]=O,4.430

### N#Cc1ccc(NO)c(B(O)O)c1

bond,radicals formed,bond dissociation enthalpy (eV)
N-O,N#Cc1ccc([NH])c(B(O)O)c1 + hydroxyl radical ([OH]),2.329
O-H,N#Cc1ccc(N[O])c(B(O)O)c1 + hydrogen atom ([H]),3.124
N-H,N#Cc1ccc([N]O)c(B(O)O)c1 + hydrogen atom ([H]),3.153
C-N,N#Cc1cc[c]c(B(O)O)c1 + [NH]O,3.816
C-H,N#Cc1[c]c(B(O)O)c(NO)cc1 + hydrogen atom ([H]),4.835
C-H,N#Cc1[c]cc(NO)c(B(O)O)c1 + hydrogen atom ([H]),4.946
C-H,N#Cc1c[c]c(NO)c(B(O)O)c1 + hydrogen atom ([H]),4.960
O-H,N#Cc1ccc(NO)c(B([O])O)c1 + hydrogen atom ([H]),5.041
C-B,N#Cc1c[c]c(NO)cc1 + O[B]O,5.227
C-C,[C]#N + ONc1cc[c]cc1B(O)O,5.892
B-O,N#Cc1ccc(NO)c([B]O)c1 + hydroxyl radical ([OH]),6.440

### Nc1cnc(Cc2ccccc2)cn1

bond,radicals formed,bond dissociation enthalpy (eV)
C-H,Nc1cnc([CH]c2ccccc2)cn1 + hydrogen atom ([H]),3.501
C-C,Nc1cn[c]cn1 + benzyl radical ([CH2]c1ccccc1),3.850
C-C,[CH2]c1cnc(N)cn1 + phenyl radical ([c]1ccccc1),3.920
N-H,[NH]c1cnc(Cc2ccccc2)cn1 + hydrogen atom ([H]),4.066
C-N,amino radical ([NH2]) + [c]1cnc(Cc2ccccc2)cn1,4.543
C-H,Nc1[c]nc(Cc2ccccc2)cn1 + hydrogen atom ([H]),4.567
C-H,Nc1cnc(Cc2ccccc2)[c]n1 + hydrogen atom ([H]),4.654
C-H,Nc1cnc(Cc2c[c]ccc2)cn1 + hydrogen atom ([H]),4.873
C-H,Nc1cnc(Cc2cc[c]cc2)cn1 + hydrogen atom ([H]),4.892
C-H,Nc1cnc(Cc2[c]cccc2)cn1 + hydrogen atom ([H]),4.910

### N#CCNC(=O)c1cccc(N)c1

bond,radicals formed,bond dissociation enthalpy (eV)
C-N,[CH2]C#N + [NH]C(=O)c1cccc(N)c1,3.636
C-H,N#C[CH]NC(=O)c1cccc(N)c1 + hydrogen atom ([H]),3.642
N-H,N#CCNC(=O)c1cccc([NH])c1 + hydrogen atom ([H]),3.991
C-N,N#CC[NH] + Nc1cccc([C]=O)c1,4.172
C-C,N#CCN[C]=O + Nc1c[c]ccc1,4.470
C-N,N#CCNC(=O)c1c[c]ccc1 + amino radical ([NH2]),4.563
N-H,N#CC[N]C(=O)c1cccc(N)c1 + hydrogen atom ([H]),4.634
C-C,[C]#N + [CH2]NC(=O)c1cccc(N)c1,4.756
C-H,N#CCNC(=O)c1[c]ccc(N)c1 + hydrogen atom ([H]),4.851
C-H,N#CCNC(=O)c1[c]c(N)ccc1 + hydrogen atom ([H]),4.864
C-H,N#CCNC(=O)c1c[c]cc(N)c1 + hydrogen atom ([H]),4.893
C-H,N#CCNC(=O)c1cc[c]c(N)c1 + hydrogen atom ([H]),4.922